# Bonds broken and formed, calculated (gas phase, 298.15 K, bond dissociation enthalpies in kJ/mol, ±2 kJ/mol)

C=C(C)CC(=O)ON=CS + hydrogen chloride, Cl -> C=C(C)C(Cl)C(=O)ON=CS + hydrogen, [H][H]; broken C-H in C=C(C)CC(=O)ON=CS 351.3, Cl-H in hydrogen chloride, Cl 431.1; formed C-Cl in C=C(C)C(Cl)C(=O)ON=CS 265.9, H-H in hydrogen, [H][H] 435.4; ΔH 782.4 - 701.3 = 81.1 kJ/mol